## Electron affinities of radicals (computed, isolated molecules, 298.15 K, machine-learned potential, ±0.02 eV)

radical: anion | electron affinity (eV)
[C]#CCC1CCC(SC)C1: [C-]#CCC1CCC(SC)C1 | 3.150
[C]#CCC1CCC(CCl)C1: [C-]#CCC1CCC(CCl)C1 | 3.173